Relaxed molecules, calculated positions (Å). Atoms in the order of the SMILES, hydrogens last

Positions:
C1 1.086 -0.549 -2.985
C2 0.066 -1.263 -2.514
O3 -0.420 -1.301 -1.246
C4 0.306 -0.589 -0.249
C5 0.001 0.882 -0.245
C6 -0.956 1.442 -0.976
C7 -1.275 2.898 -0.960
F8 -0.490 3.581 -0.050
C9 -0.079 -1.239 1.071
C10 0.776 -0.790 2.235
C11 0.297 -1.200 3.602
O12 1.792 -0.151 2.074
H13 1.348 -0.661 -4.025
H14 1.653 0.146 -2.387
H15 -0.505 -1.928 -3.146
H16 1.377 -0.737 -0.411
H17 0.608 1.483 0.419
H18 -1.553 0.842 -1.651
H19 -2.318 3.064 -0.685
H20 -1.104 3.341 -1.943
H21 -1.132 -1.050 1.291
H22 0.032 -2.322 0.981
H23 -0.641 -0.690 3.823
H24 1.039 -0.940 4.349
H25 0.094 -2.271 3.627

Bonds of each atom but hydrogen, with their lengths:
C1: C2 1.331, H13 1.078, H14 1.078
C2: C1 1.331, O3 1.358, H15 1.081
O3: C2 1.358, C4 1.424
C4: O3 1.424, C5 1.502, C9 1.521, H16 1.093
C5: C4 1.502, C6 1.328, H17 1.082
C6: C5 1.328, C7 1.491, H18 1.083
C7: C6 1.491, F8 1.382, H19 1.091, H20 1.092
F8: C7 1.382
C9: C4 1.521, C10 1.512, H21 1.092, H22 1.092
C10: C9 1.512, C11 1.505, O12 1.211
C11: C10 1.505, H23 1.090, H24 1.085, H25 1.090
O12: C10 1.211

Double bonds: C1=C2, C5=C6, C10=O12

SMILES: C=CO[C@@H](/C=C/CF)CC(C)=O

Positions:
C1 0.440 -1.776 2.152
O2 -0.043 -1.424 0.863
C3 0.204 -0.107 0.460
C4 -0.339 -0.022 -0.958
C5 -0.122 1.320 -1.631
N6 -0.444 1.202 -3.054
O7 1.562 0.230 0.558
C8 2.426 -0.535 -0.272
S9 -0.536 1.132 1.595
C10 -2.253 0.595 1.522
H11 -0.061 -1.200 2.928
H12 1.514 -1.609 2.231
H13 0.221 -2.832 2.270
H14 -1.402 -0.268 -0.928
H15 0.138 -0.805 -1.547
H16 0.926 1.605 -1.545
H17 -0.701 2.088 -1.110
H18 -1.428 0.998 -3.172
H19 -0.278 2.083 -3.522
H20 2.325 -0.254 -1.321
H21 3.434 -0.312 0.063
H22 2.232 -1.602 -0.165
H23 -2.318 -0.482 1.655
H24 -2.729 0.884 0.587
H25 -2.767 1.089 2.343

Bonds of each atom but hydrogen, with their lengths:
C1: O2 1.421, H11 1.089, H12 1.090, H13 1.085
O2: C1 1.421, C3 1.399
C3: O2 1.399, C4 1.521, O7 1.403, S9 1.836
C4: C3 1.521, C5 1.517, H14 1.092, H15 1.090
C5: C4 1.517, N6 1.464, H16 1.089, H17 1.094
N6: C5 1.464, H18 1.012, H19 1.011
O7: C3 1.403, C8 1.421
C8: O7 1.421, H20 1.091, H21 1.085, H22 1.090
S9: C3 1.836, C10 1.800
C10: S9 1.800, H23 1.087, H24 1.088, H25 1.087

SMILES: COC(CCN)(OC)SC

Positions:
C1 -3.248 0.009 -0.857
N2 -2.092 0.370 -0.058
C3 -2.484 1.285 0.998
C4 -1.453 -0.805 0.518
C5 -0.818 -1.718 -0.521
C6 0.150 -0.987 -1.458
C7 1.280 -0.336 -0.714
C8 2.399 -1.080 -0.332
C9 3.432 -0.501 0.388
C10 3.356 0.847 0.741
C11 4.421 1.453 1.488
N12 5.278 1.943 2.093
C13 2.245 1.605 0.367
C14 1.218 1.012 -0.354
H15 -3.722 0.914 -1.236
H16 -3.996 -0.555 -0.276
H17 -2.950 -0.596 -1.711
H18 -1.605 1.583 1.569
H19 -2.933 2.177 0.564
H20 -3.210 0.836 1.693
H21 -0.678 -0.449 1.200
H22 -2.171 -1.386 1.122
H23 -1.587 -2.210 -1.118
H24 -0.285 -2.510 0.010
H25 0.553 -1.701 -2.177
H26 -0.399 -0.228 -2.014
H27 2.462 -2.125 -0.609
H28 4.297 -1.081 0.677
H29 2.194 2.648 0.641
H30 0.347 1.588 -0.634

Bonds of each atom but hydrogen, with their lengths:
C1: N2 1.451, H15 1.090, H16 1.102, H17 1.088
N2: C1 1.451, C3 1.451, C4 1.456
C3: N2 1.451, H18 1.090, H19 1.089, H20 1.101
C4: N2 1.456, C5 1.522, H21 1.092, H22 1.104
C5: C4 1.522, C6 1.533, H23 1.091, H24 1.092
C6: C5 1.533, C7 1.501, H25 1.090, H26 1.089
C7: C6 1.501, C8 1.397, C14 1.397
C8: C7 1.397, C9 1.386, H27 1.083
C9: C8 1.386, C10 1.396, H28 1.081
C10: C9 1.396, C11 1.435, C13 1.396
C11: C10 1.435, N12 1.158
N12: C11 1.158
C13: C10 1.396, C14 1.388, H29 1.080
C14: C7 1.397, C13 1.388, H30 1.081

Triple bond: C11#N12
Aromatic bonds: C7:C8, C7:C14, C8:C9, C9:C10, C10:C13, C13:C14

SMILES: CN(C)CCCc1ccc(C#N)cc1

Positions:
C1 2.944 -0.123 -2.008
C2 1.589 -0.051 -1.355
O3 0.914 0.956 -1.400
C4 1.111 -1.309 -0.660
C5 -0.243 -1.165 0.014
C6 -0.161 -0.278 1.254
C7 -1.489 -0.101 1.965
Cl8 -1.279 0.895 3.431
S9 -2.874 0.665 1.028
C10 -1.963 2.034 0.308
O11 -3.208 -0.268 -0.075
H12 3.698 -0.414 -1.276
H13 3.199 0.837 -2.442
H14 2.938 -0.889 -2.785
H15 1.884 -1.615 0.053
H16 1.083 -2.097 -1.417
H17 -0.965 -0.762 -0.692
H18 -0.610 -2.152 0.300
H19 0.239 0.701 0.996
H20 0.530 -0.721 1.976
H21 -1.907 -1.055 2.284
H22 -1.530 2.634 1.107
H23 -2.700 2.618 -0.237
H24 -1.199 1.660 -0.372

Bonds of each atom but hydrogen, with their lengths:
C1: C2 1.506, H12 1.090, H13 1.084, H14 1.091
C2: C1 1.506, O3 1.213, C4 1.515
O3: C2 1.213
C4: C2 1.515, C5 1.519, H15 1.095, H16 1.093
C5: C4 1.519, C6 1.527, H17 1.087, H18 1.091
C6: C5 1.527, C7 1.517, H19 1.089, H20 1.093
C7: C6 1.517, Cl8 1.785, S9 1.839, H21 1.089
Cl8: C7 1.785
S9: C7 1.839, C10 1.795, O11 1.483
C10: S9 1.795, H22 1.089, H23 1.087, H24 1.089
O11: S9 1.483

Double bonds: C2=O3, S9=O11

SMILES: CC(=O)CCC[C@@H](Cl)[S@@](C)=O